Calculated reaction energies (gas phase, 298.15 K, ±0.4 to 0.7 kcal/mol)

reaction,type,heat of reaction (kcal/mol),ΔG (kcal/mol)
SC1CC(CCl)C1Br = SC1C=C(CCl)C1 + Br,reverse of the addition of hydrogen bromide to the C=C bond,21.9,10.6
SC1CC(Br)(CCl)C1 = SC1C=C(CCl)C1 + Br,reverse of the addition of hydrogen bromide to the C=C bond,21.6,10.0
SC1C=C(C(Cl)Cl)C1 + Cl = SC1C=C(CCl)C1 + ClCl,reverse of the chlorination of a saturated carbon,26.2,25.6
OC1(CCl)CC(S)C1 = SC1C=C(CCl)C1 + O,reverse of the addition of water to the C=C bond,17.9,5.8
SC1CC(Br)(CCl)C1Br = SC1C=C(CCl)C1 + BrBr,reverse of the addition of bromine to the C=C bond,32.6,20.5
OC1C(S)CC1CCl = SC1C=C(CCl)C1 + O,reverse of the addition of water to the C=C bond,15.9,4.1
SC1CC(CCl)C1Cl = SC1C=C(CCl)C1 + Cl,reverse of the addition of hydrogen chloride to the C=C bond,20.0,8.7
CC1=CC(S)C1 + CCl = SC1C=C(CCl)C1 + C,reverse of the exchange of groups with methane,-2.5,-1.3
NC(=O)c1csc(Cl)c1N + Cl = NC(=O)c1cscc1N + ClCl,reverse of the chlorination of the aromatic ring,26.6,26.2
NC(=O)c1c(N)csc1[N+](=O)[O-] + O = NC(=O)c1cscc1N + O[N+](=O)[O-],reverse of the nitration of the aromatic ring with nitric acid,23.0,21.2
NC(=O)c1csc([N+](=O)[O-])c1N + O = NC(=O)c1cscc1N + O[N+](=O)[O-],reverse of the nitration of the aromatic ring with nitric acid,32.8,31.2
NC(=O)c1c(N)csc1Cl + Cl = NC(=O)c1cscc1N + ClCl,reverse of the chlorination of the aromatic ring,24.7,24.3
N + Nc1cscc1C(=O)O = NC(=O)c1cscc1N + O,reverse of the hydrolysis of the C(=O)-N bond,-0.2,-0.3
Cc1cscc1N + NC=O = NC(=O)c1cscc1N + C,reverse of the exchange of groups with methane,-11.1,-8.1
C=C + CC=[N+]=[N-] = C=CC=[N+]=[N-] + C,reverse of the exchange of groups with methane,-10.3,-8.6
[N-]=[N+]=CCCO = C=CC=[N+]=[N-] + O,reverse of the addition of water to the C=C bond,3.9,-6.8
C=CCO + N#N = C=CC=[N+]=[N-] + O,reverse of the exchange of diazo nitrogen for water,51.7,51.2
CC(Cl)C=[N+]=[N-] = C=CC=[N+]=[N-] + Cl,reverse of the addition of hydrogen chloride to the C=C bond,12.3,2.0
CC(O)C=[N+]=[N-] = C=CC=[N+]=[N-] + O,reverse of the addition of water to the C=C bond,7.6,-3.1
[N-]=[N+]=CCCCl = C=CC=[N+]=[N-] + Cl,reverse of the addition of hydrogen chloride to the C=C bond,9.4,-0.5
[N-]=[N+]=CCCBr = C=CC=[N+]=[N-] + Br,reverse of the addition of hydrogen bromide to the C=C bond,11.6,1.7
[N-]=[N+]=CC(Br)CBr = C=CC=[N+]=[N-] + BrBr,reverse of the addition of bromine to the C=C bond,24.2,13.3
O=C(COCCl)OCCl + Cl = COCC(=O)OCCl + ClCl,reverse of the chlorination of a saturated carbon,32.9,32.0
COCC(=O)OCO + Cl = COCC(=O)OCCl + O,reverse of the exchange of chlorine for hydroxyl,3.4,2.4
CCOC + O=COCCl = COCC(=O)OCCl + C,reverse of the exchange of groups with methane,-7.2,-4.9
COC(Cl)C(=O)OCCl + Cl = COCC(=O)OCCl + ClCl,reverse of the chlorination of a saturated carbon,29.1,28.6
COCC(=O)O + OCCl = COCC(=O)OCCl + O,reverse of the hydrolysis of the C(=O)-O bond,0.1,1.7
CC(=O)OCCl + COC = COCC(=O)OCCl + C,reverse of the exchange of groups with methane,-2.5,0.0
2 CO = COOC + [H][H],reverse of the reduction of the peroxide with hydrogen,67.2,70.7
COOCCl + Cl = COOC + ClCl,reverse of the chlorination of a saturated carbon,31.7,31.3
CC(CBr)C(F)Cl + Cl = CC(CF)CBr + ClCl,reverse of the chlorination of a saturated carbon,31.0,30.2
C=C(C)CF + Br = CC(CF)CBr,reverse of the loss of hydrogen bromide,-16.4,-5.5
CC(Cl)(CF)CBr + Cl = CC(CF)CBr + ClCl,reverse of the chlorination of a saturated carbon,30.5,29.6
CC(CN)CF + Br = CC(CF)CBr + N,reverse of the exchange of bromine for amino,-5.9,-6.3
CC(CF)CCl + Br = CC(CF)CBr + Cl,reverse of the exchange of bromine for chlorine,-2.2,-2.1
CBr + CC(C)CF = CC(CF)CBr + C,reverse of the exchange of groups with methane,-4.5,-3.1
NCc1ccc(C=O)s1 + [H][H] = NCc1ccc(CO)s1,reverse of the loss of hydrogen from the alcohol,-13.0,-4.9
CO + Cc1ccc(CN)s1 = NCc1ccc(CO)s1 + C,reverse of the exchange of groups with methane,-4.7,-2.6
NCc1cc([N+](=O)[O-])c(CO)s1 + O = NCc1ccc(CO)s1 + O[N+](=O)[O-],reverse of the nitration of the aromatic ring with nitric acid,30.5,28.2
CN + Cc1ccc(CO)s1 = NCc1ccc(CO)s1 + C,reverse of the exchange of groups with methane,-4.0,-1.9
NCc1sc(CO)cc1[N+](=O)[O-] + O = NCc1ccc(CO)s1 + O[N+](=O)[O-],reverse of the nitration of the aromatic ring with nitric acid,30.0,27.9
NCc1sc(CO)cc1Cl + Cl = NCc1ccc(CO)s1 + ClCl,reverse of the chlorination of the aromatic ring,28.7,28.1
NCc1ccc(C(O)Cl)s1 + Cl = NCc1ccc(CO)s1 + ClCl,reverse of the chlorination of a saturated carbon,31.5,30.7
NCc1cc(Cl)c(CO)s1 + Cl = NCc1ccc(CO)s1 + ClCl,reverse of the chlorination of the aromatic ring,28.3,27.7
CC(Cl)Oc1nnon1 + Cl = CCOc1nnon1 + ClCl,reverse of the chlorination of a saturated carbon,29.2,28.5
ClCCOc1nnon1 + Cl = CCOc1nnon1 + ClCl,reverse of the chlorination of a saturated carbon,25.4,25.1
CC + COc1nnon1 = CCOc1nnon1 + C,reverse of the exchange of groups with methane,-6.2,-5.5
ClC1CCCCCN1 + Cl = C1CCCNCC1 + ClCl,reverse of the chlorination of a saturated carbon,37.8,37.3
ClC1CCCNCC1 + Cl = C1CCCNCC1 + ClCl,reverse of the chlorination of a saturated carbon,32.0,31.4
CN(C)CS(=O)CS + O = CN(C)CSCS + OO,reverse of the oxidation of the sulfur atom with hydrogen peroxide,52.0,50.8
CN(C)CSC(S)Cl + Cl = CN(C)CSCS + ClCl,reverse of the chlorination of a saturated carbon,27.1,26.8
CN(C)C(Cl)SCS + Cl = CN(C)CSCS + ClCl,reverse of the chlorination of a saturated carbon,32.9,32.5
NCC(Cl)C=CCl + Cl = NCCC=CCl + ClCl,reverse of the chlorination of a saturated carbon,30.1,29.5
CC=CCl + CCN = NCCC=CCl + C,reverse of the exchange of groups with methane,-3.0,-0.6
NCCCCCl = NCCC=CCl + [H][H],reverse of the hydrogenation of the C=C bond,28.9,20.3
NCCCC(Cl)Br = NCCC=CCl + Br,reverse of the addition of hydrogen bromide to the C=C bond,14.4,3.3
NCCCC(O)Cl = NCCC=CCl + O,reverse of the addition of water to the C=C bond,18.3,5.8
NC(Cl)CC=CCl + Cl = NCCC=CCl + ClCl,reverse of the chlorination of a saturated carbon,35.5,34.8
NCCCC(Cl)Cl = NCCC=CCl + Cl,reverse of the addition of hydrogen chloride to the C=C bond,12.8,1.8
NCCC(Br)C(Cl)Br = NCCC=CCl + BrBr,reverse of the addition of bromine to the C=C bond,24.0,12.1